**Reaction enthalpies from bond strengths, computed (isolated molecules, 298.15 K, bond dissociation enthalpies in kJ/mol, ±2 kJ/mol)**

C=CCCP(=O)(O)O + bromine, BrBr → C=CCBr + O=P(O)(O)CBr
Broken: C-C in C=CCCP(=O)(O)O 315.4, Br-Br in bromine, BrBr 192.5
Formed: C-Br in C=CCBr 234.9, C-Br in O=P(O)(O)CBr 280.8
ΔH = 507.9 - 515.7 = -7.8 kJ/mol